**Geometry and vibrations (calculated, gas phase, Å, at the energy minimum)**

C/[N+]([O-])=C\[C@@H]1CO1, C4H7NO2:

14
C/[N+]([O-])=C\[C@@H]1CO1
H -2.671 -0.012 -0.631
O -1.323 2.242 -0.722
H 0.680 1.682 0.592
H 2.089 -1.613 1.791
C 0.621 -0.551 0.539
C 1.930 -0.750 1.158
H -1.827 0.302 -2.157
C -1.702 0.007 -1.121
N -0.903 1.069 -0.491
C 0.153 0.809 0.239
H -1.209 -0.955 -1.057
O 1.746 -1.036 -0.226
H -0.129 -1.310 0.717
H 2.547 0.115 1.367

Frequencies (harmonic, cm-1): 5, 82, 144, 223, 376, 434, 515, 542, 561, 786, 823, 851, 916, 970, 1098, 1117, 1149, 1165, 1168, 1201, 1281, 1294, 1387, 1438, 1445, 1486, 1499, 1532, 1635, 3085, 3114, 3156, 3179, 3194, 3209, 3223
Zero-point energy: 295 kJ/mol
Entropy at 298.15 K (vibrations below 60 cm^-1 counted as 60): 356.2 J/(mol K)
Rotational constants (GHz): 6.921, 1.531, 1.360

C/[N+]([O-])=C\CCl, C3H6ClNO:

12
C/[N+]([O-])=C\CCl
H -1.008 1.668 -0.689
C -0.239 -1.015 0.192
N -0.455 -0.339 -0.910
H 0.066 1.284 -2.049
H 0.727 1.342 -0.393
Cl 2.122 -0.317 1.394
H 0.061 -1.012 2.279
C -0.137 1.098 -1.002
C 0.313 -0.405 1.417
H -0.468 -2.066 0.133
O -0.952 -0.848 -1.956
H -0.029 0.610 1.585

Frequencies (harmonic, cm-1): 46, 91, 120, 322, 366, 511, 521, 584, 682, 808, 824, 932, 1101, 1125, 1140, 1217, 1283, 1352, 1391, 1434, 1479, 1497, 1512, 1628, 3075, 3112, 3167, 3174, 3199, 3235
Zero-point energy: 245 kJ/mol
Entropy at 298.15 K (vibrations below 60 cm^-1 counted as 60): 351.5 J/(mol K)
Rotational constants (GHz): 6.407, 1.497, 1.383

C/[N+]([O-])=C/CF, C3H6FNO:

12
C/[N+]([O-])=C/CF
H -0.094 -2.052 1.524
H 0.908 -2.386 0.103
H -0.846 -2.099 -0.099
C -0.414 0.372 -0.376
F -0.933 2.467 -1.258
H 0.973 1.912 -0.870
O 1.363 0.006 0.965
H -0.031 2.259 0.540
C -0.028 1.803 -0.450
N 0.335 -0.414 0.338
H -1.276 -0.024 -0.886
C 0.043 -1.843 0.469

Frequencies (harmonic, cm-1): 76, 156, 186, 231, 370, 475, 578, 603, 677, 980, 1031, 1076, 1093, 1133, 1152, 1222, 1236, 1362, 1439, 1453, 1477, 1501, 1508, 1669, 3054, 3077, 3100, 3176, 3179, 3252
Zero-point energy: 248 kJ/mol
Entropy at 298.15 K (vibrations below 60 cm^-1 counted as 60): 337.4 J/(mol K)
Rotational constants (GHz): 9.490, 1.919, 1.629